Conformers, calculated (gas phase, atoms numbered as in the SMILES, hydrogens last, from a machine-learned potential, ±0.1 kcal/mol):

O=C1C[C@H]([C@@H]2CO2)CO1

conformer	shape	relative energy (kcal/mol)
1	C3-C4-C5-C6 -89°	0.00
2	C3-C4-C5-C6 26°	0.33
3	C3-C4-C5-C6 146°	0.96
4	C3-C4-C5-C6 149°	1.05
5	C3-C4-C5-C6 -76°	1.82

O=C1C[C@H](CCl)CO1

conformer	shape	relative energy (kcal/mol)
1	C3-C4-C5-Cl6 -179°	0.00
2	C3-C4-C5-Cl6 -177°	0.23
3	C3-C4-C5-Cl6 67°	0.37
4	C3-C4-C5-Cl6 -56°	0.44
5	C3-C4-C5-Cl6 65°	0.76

O=C1C[C@H](CF)CO1

conformer	shape	relative energy (kcal/mol)
1	C3-C4-C5-F6 -176°	0.00
2	C3-C4-C5-F6 -55°	0.34
3	C3-C4-C5-F6 64°	1.02
4	C3-C4-C5-F6 -56°	1.40

O=C1C[C@H](F)CO1

conformer	shape	relative energy (kcal/mol)
1	differs in other angles	0.00
2	differs in other angles	1.37

O=C1C[C@H](O)CO1

conformer	shape	relative energy (kcal/mol)
1	C3-C4-O5-H11 62°	0.00
2	C3-C4-O5-H11 78°	0.51

O=C1C[C@H](S)CO1

conformer	shape	relative energy (kcal/mol)
1	C3-C4-S5-H11 -57°	0.00
2	C3-C4-S5-H11 176°	0.15
3	C3-C4-S5-H11 -59°	0.21
4	C3-C4-S5-H11 75°	0.52
5	C3-C4-S5-H11 -173°	0.84